Calculated positions (Å), displacements from the relaxed shape (Å), forces (eV/Å, ±0.009) and work on the way back, half of force times distance (eV), distorted molecules. Atoms in the order of the SMILES, hydrogens last

C[C@H](N=O)N(C)C

17
positions, displacements, forces, work
C -1.30 -0.92 -1.13 -0.09 0.02 0.09 4.73 -1.74 -1.35 0.29
C -0.57 0.48 -0.55 0.09 0.21 -0.06 -5.77 -9.27 6.53 1.43
N 0.17 0.70 -1.53 -0.13 -0.23 -0.08 4.44 8.13 -6.53 0.96
O -0.02 1.98 -1.92 0.14 0.07 0.06 0.89 -4.06 0.29 0.07
N 0.04 -0.05 0.73 0.04 -0.01 -0.01 -3.31 7.11 -1.03 0.10
C 0.50 1.28 1.35 0.02 0.12 -0.07 -0.22 -4.07 -0.66 0.22
C 0.95 -1.00 0.60 -0.10 0.05 -0.06 5.02 0.48 1.73 0.29
H -0.24 -1.60 -1.65 0.18 -0.05 -0.01 -3.47 1.83 1.52 0.37
H -1.85 -0.63 -1.97 0.01 -0.01 0.06 -0.96 0.09 -0.86 0.03
H -1.79 -1.59 -0.42 0.01 -0.05 0.10 0.11 0.70 0.11 0.01
H -1.46 0.89 -0.23 -0.01 -0.11 0.07 -1.20 2.80 0.12 0.14
H 1.43 1.65 1.03 0.09 0.03 0.11 1.07 1.23 -1.57 0.02
H 0.77 0.83 2.22 0.01 -0.07 -0.22 0.59 -0.32 3.64 0.39
H -0.35 1.85 1.44 -0.02 -0.04 -0.03 -1.10 1.72 0.08 0.02
H 0.46 -1.84 0.43 -0.19 0.14 0.16 -1.67 -4.31 -1.82 0.29
H 1.79 -0.73 -0.01 -0.11 0.01 -0.05 0.52 -0.45 -0.98 0.01
H 1.38 -1.21 1.56 -0.03 0.03 -0.11 0.32 0.14 0.79 0.05

Sum of the work: 4.69 eV. Energy above the relaxed shape: 4.88 eV

COC/C=C/C=C/C=C/c1ccc([N+](=O)[O-])cc1

33
positions, displacements, forces, work
C 0.09 5.68 -4.53 0.04 0.15 0.05 -8.05 -16.19 -6.36 1.53
O -0.12 4.59 -3.57 -0.17 0.01 -0.03 2.48 0.08 -3.16 0.16
C -0.55 5.07 -2.42 0.01 -0.01 -0.04 -3.76 -2.18 1.08 0.03
C -0.58 4.05 -1.34 0.04 0.01 -0.02 0.21 -0.69 -1.71 -0.02
C -0.25 2.74 -1.31 -0.05 -0.04 0.16 2.08 7.98 -14.49 1.37
C -0.23 1.94 -0.40 0.06 0.15 0.02 -0.17 -13.37 11.60 0.89
C 0.18 0.50 -0.53 0.06 -0.01 0.03 -0.73 3.53 -2.60 0.08
C 0.01 -0.50 0.43 0.00 -0.02 -0.05 0.65 -0.99 0.03 -0.01
C 0.35 -1.85 0.23 -0.05 -0.09 -0.09 -0.01 2.77 2.56 0.24
C 0.41 -2.75 1.39 0.09 0.07 0.07 -0.62 -2.93 -3.02 0.24
C -0.07 -2.64 2.68 0.00 -0.05 0.03 0.52 1.98 -2.14 0.08
C -0.15 -3.66 3.50 -0.02 -0.04 -0.07 -1.35 2.41 7.13 0.28
C 0.30 -4.86 3.18 0.09 0.05 0.03 -0.49 -3.92 0.06 0.12
N 0.16 -5.92 4.08 0.01 0.08 -0.04 -0.43 -7.41 5.49 0.41
O -0.18 -5.81 5.35 0.04 -0.07 0.09 1.20 0.76 -4.78 0.22
O 0.40 -7.28 3.68 -0.08 -0.16 -0.06 -0.75 6.00 0.69 0.47
C 0.56 -5.24 1.92 -0.04 -0.06 0.07 0.47 6.62 -2.41 0.29
C 0.64 -4.08 1.04 -0.01 0.05 0.09 0.92 -2.65 0.17 0.06
H -0.91 5.84 -4.91 0.06 0.04 -0.04 -0.35 0.99 -0.17 -0.01
H 0.60 5.09 -5.39 0.04 0.01 0.04 -0.61 1.35 1.29 -0.02
H 0.55 6.36 -4.30 -0.04 -0.08 -0.02 8.35 12.45 5.06 0.72
H -1.61 5.41 -2.60 -0.03 -0.02 0.01 0.56 0.32 0.72 0.01
H 0.03 5.81 -2.05 0.03 -0.15 -0.04 1.76 3.06 1.12 0.23
H -0.96 4.38 -0.49 0.10 0.03 -0.11 -1.55 1.80 3.63 0.25
H 0.17 2.46 -2.47 -0.06 -0.01 -0.05 -0.96 0.08 3.22 0.05
H -0.72 2.07 0.64 0.00 -0.03 0.12 0.85 0.53 -1.52 0.10
H 0.54 0.25 -1.59 0.00 0.06 -0.08 -0.35 0.16 1.66 0.06
H -0.34 -0.09 1.41 0.08 0.06 -0.01 0.16 -0.76 -0.43 0.01
H 0.77 -2.20 -0.70 -0.03 -0.14 -0.06 -0.17 0.06 -0.04 0.00
H -0.32 -1.69 2.88 -0.01 -0.10 -0.10 -1.11 2.62 1.60 0.21
H -0.45 -3.39 4.67 -0.03 0.07 0.08 0.67 -1.15 -3.35 0.18
H 0.87 -6.12 1.55 0.02 0.07 -0.02 0.73 -3.38 -0.79 0.10
H 0.98 -4.31 0.03 0.03 0.01 0.10 -0.17 0.09 -0.13 0.01

Sum of the work: 8.35 eV. Energy above the relaxed shape: 7.98 eV

C=CCOC/C=C\CC#N

21
positions, displacements, forces, work
C -1.80 -1.12 -1.14 0.00 0.00 0.00 -0.01 0.03 0.00 0.00
C -1.23 -1.80 -0.15 0.00 0.00 0.00 0.02 -0.03 0.01 0.00
C -0.93 -1.22 1.20 0.00 0.00 0.00 0.01 0.00 -0.02 0.00
O 0.41 -1.48 1.62 0.00 0.00 0.00 0.00 -0.01 0.00 0.00
C 1.38 -0.79 0.84 0.00 0.00 0.00 0.01 -0.01 -0.02 0.00
C 1.38 0.67 1.16 0.00 0.00 0.00 0.02 0.12 0.13 0.00
C 1.13 1.68 0.32 0.00 0.00 0.00 -0.13 -0.86 -0.61 0.00
C 0.79 1.47 -1.17 0.00 -0.09 -0.03 0.46 5.69 1.50 0.28
C -0.48 2.21 -1.44 0.00 0.00 0.00 0.52 -0.89 -0.06 0.00
N -1.50 2.71 -1.65 0.00 0.00 0.00 -0.06 0.17 0.02 0.00
H -2.08 -0.08 -1.02 0.00 0.00 0.00 0.00 -0.02 0.00 0.00
H -2.04 -1.59 -2.08 0.00 0.00 0.00 0.00 0.00 -0.01 0.00
H -0.96 -2.85 -0.28 0.00 0.00 0.00 -0.01 0.02 0.01 0.00
H -1.55 -1.69 1.96 0.00 0.00 0.00 -0.01 -0.01 0.02 0.00
H -1.13 -0.15 1.20 0.00 0.00 0.00 0.00 0.01 0.00 0.00
H 2.33 -1.23 1.13 0.00 0.00 0.00 0.00 0.00 0.00 0.00
H 1.22 -0.98 -0.22 0.00 0.00 0.00 0.00 0.00 0.02 0.00
H 1.60 0.91 2.19 0.00 0.00 0.00 0.01 -0.01 0.01 0.00
H 1.16 2.69 0.70 0.00 0.00 0.00 -0.05 0.01 -0.25 0.00
H 0.72 0.52 -1.46 0.00 0.00 0.00 -0.27 -3.46 -1.02 0.00
H 1.56 2.03 -1.75 0.00 0.00 0.00 -0.51 -0.75 0.25 0.00

Sum of the work: 0.28 eV. Energy above the relaxed shape: 0.24 eV